Enthalpies of isomers of C9H15N5O4S, computed (isolated molecules, 298.15 K, machine-learned potential, ±0.3 kcal/mol)

| isomer | enthalpy above the lowest of these (kcal/mol) |
| --- | --- |
| O=S(=O)(Nc1nnon1)[C@@H]1CCC[C@@H]2NCOC[C@H]21 | 0.0 |
| O=S(=O)(Nc1nnon1)[C@@H]1CCC[C@H]2NCOC[C@H]12 | 1.1 |
| O=S(=O)(Nc1nnon1)[C@@H]1CCC[C@H]2NCOC[C@@H]12 | 2.4 |
| O=S(=O)(Nc1nnon1)[C@@H]1CCC[C@@H]2NCOC[C@@H]21 | 2.8 |